Computed acidities of O=C(NCCc1ccccc1)OC[N+](=O)[O-] (isolated molecules, 298.15 K, from a machine-learned potential, ±0.6 kcal/mol)

{"ion_formed": "O=C([N-]CCc1ccccc1)OC[N+](=O)[O-]", "atom": "N", "deprotonation_enthalpy_kcal_per_mol": 345.8}
{"ion_formed": "O=C(NCCc1ccccc1)O[CH-][N+](=O)[O-]", "atom": "C", "deprotonation_enthalpy_kcal_per_mol": 350.5}